A molecule relaxed and distorted: calculated positions (Å); atoms in the order of the SMILES, hydrogens last

## C#CCOC(=O)/C=C\O

1.67 eV higher:
15
positions
C 2.43 2.38 -2.18
C 1.66 1.53 -1.88
C 0.69 0.54 -1.50
O 0.57 0.51 -0.13
C -0.34 -0.38 0.29
O -1.05 -1.15 -0.43
C -0.64 -0.45 1.80
C -1.50 -1.22 2.28
O -2.14 -2.12 1.76
H 3.24 3.13 -2.49
H 1.06 -0.51 -1.92
H -0.28 0.59 -2.05
H -0.02 0.34 2.24
H -1.58 -1.27 3.42
H -1.99 -2.03 0.76

Relaxed:
15
positions
C 2.46 2.38 -2.17
C 1.66 1.53 -1.87
C 0.68 0.50 -1.55
O 0.48 0.51 -0.12
C -0.40 -0.40 0.31
O -0.98 -1.16 -0.45
C -0.59 -0.37 1.75
C -1.45 -1.23 2.32
O -2.18 -2.13 1.67
H 3.17 3.12 -2.43
H 1.04 -0.48 -1.86
H -0.27 0.69 -2.05
H -0.03 0.33 2.34
H -1.62 -1.24 3.39
H -1.96 -2.04 0.72